Calculated conformers (isolated molecules, atoms numbered as in the SMILES, hydrogens last, ±0.4 kJ/mol)

CN(/C=C/CO)C[S@](C)=O:

conformer: shape, ΔE (kJ/mol)
- 1: C1-N2-C3-C4 -6°; C3-C4-C5-O6 -117°; C4-C5-O6-H18 48°; C1-N2-C7-S8 -73°; N2-C7-S8-C9 179°, 0.0
- 2: C1-N2-C3-C4 -5°; C3-C4-C5-O6 113°; C4-C5-O6-H18 -49°; C1-N2-C7-S8 -72°; N2-C7-S8-C9 -180°, 0.7
- 3: C1-N2-C3-C4 156°; C3-C4-C5-O6 -113°; C4-C5-O6-H18 51°; C1-N2-C7-S8 -76°; N2-C7-S8-C9 -179°, 2.8
- 4: C1-N2-C3-C4 7°; C3-C4-C5-O6 16°; C4-C5-O6-H18 54°; C1-N2-C7-S8 74°; N2-C7-S8-C9 -180°, 3.9
- 5: C1-N2-C3-C4 2°; C3-C4-C5-O6 6°; C4-C5-O6-H18 -176°; C1-N2-C7-S8 69°; N2-C7-S8-C9 55°, 5.5

CN(/C=C/CO)Cc1ccc(C#N)cc1:

- 1: C1-N2-C3-C4 6°; C3-C4-C5-O6 -111°; C4-C5-O6-H23 49°; C1-N2-C7-C8 61°; N2-C7-C8-C9 70°, 0.0
- 2: C1-N2-C3-C4 -6°; C3-C4-C5-O6 -119°; C4-C5-O6-H23 49°; C1-N2-C7-C8 -59°; N2-C7-C8-C9 -46°, 0.7
- 3: C1-N2-C3-C4 -147°; C3-C4-C5-O6 115°; C4-C5-O6-H23 -49°; C1-N2-C7-C8 -148°; N2-C7-C8-C9 31°, 2.0
- 4: C1-N2-C3-C4 6°; C3-C4-C5-O6 112°; C4-C5-O6-H23 168°; C1-N2-C7-C8 59°; N2-C7-C8-C9 -128°, 3.7
- 5: C1-N2-C3-C4 160°; C3-C4-C5-O6 117°; C4-C5-O6-H23 -49°; C1-N2-C7-C8 -74°; N2-C7-C8-C9 -20°, 4.3

CN(/C=C\CO)Cc1ccc(C#N)cc1:

- 1: C1-N2-C3-C4 166°; C3-C4-C5-O6 73°; C4-C5-O6-H23 42°; C1-N2-C7-C8 -78°; N2-C7-C8-C9 -16°, 0.0
- 2: C1-N2-C3-C4 -131°; C3-C4-C5-O6 -4°; C4-C5-O6-H23 14°; C1-N2-C7-C8 68°; N2-C7-C8-C9 -113°, 0.7
- 3: C1-N2-C3-C4 -152°; C3-C4-C5-O6 27°; C4-C5-O6-H23 -20°; C1-N2-C7-C8 66°; N2-C7-C8-C9 67°, 1.8
- 4: C1-N2-C3-C4 -5°; C3-C4-C5-O6 -75°; C4-C5-O6-H23 -39°; C1-N2-C7-C8 -65°; N2-C7-C8-C9 -39°, 2.7

CN(/C=C/CO)Cc1ccc([N+](=O)[O-])cc1:

- 1: C1-N2-C3-C4 -5°; C3-C4-C5-O6 113°; C4-C5-O6-H24 -49°; C1-N2-C7-C8 -62°; N2-C7-C8-C9 145°, 0.0
- 2: C1-N2-C3-C4 -6°; C3-C4-C5-O6 112°; C4-C5-O6-H24 -49°; C1-N2-C7-C8 -60°; N2-C7-C8-C9 -47°, 0.2
- 3: C1-N2-C3-C4 -6°; C3-C4-C5-O6 112°; C4-C5-O6-H24 -49°; C1-N2-C7-C8 -61°; N2-C7-C8-C9 -73°, 0.4
- 4: C1-N2-C3-C4 -149°; C3-C4-C5-O6 -118°; C4-C5-O6-H24 50°; C1-N2-C7-C8 -146°; N2-C7-C8-C9 21°, 2.0
- 5: C1-N2-C3-C4 -147°; C3-C4-C5-O6 114°; C4-C5-O6-H24 -48°; C1-N2-C7-C8 -148°; N2-C7-C8-C9 -151°, 2.1

CN(/C=C/CO)Cc1cccs1:

- 1: C1-N2-C3-C4 -8°; C3-C4-C5-O6 -115°; C4-C5-O6-H20 46°; C1-N2-C7-C8 -61°; N2-C7-C8-C9 110°, 0.0
- 2: C1-N2-C3-C4 8°; C3-C4-C5-O6 -112°; C4-C5-O6-H20 48°; C1-N2-C7-C8 59°; N2-C7-C8-C9 -115°, 1.1
- 3: C1-N2-C3-C4 -8°; C3-C4-C5-O6 -115°; C4-C5-O6-H20 46°; C1-N2-C7-C8 -74°; N2-C7-C8-C9 -97°, 2.8
- 4: C1-N2-C3-C4 7°; C3-C4-C5-O6 -112°; C4-C5-O6-H20 47°; C1-N2-C7-C8 63°; N2-C7-C8-C9 36°, 3.8
- 5: C1-N2-C3-C4 -7°; C3-C4-C5-O6 -118°; C4-C5-O6-H20 50°; C1-N2-C7-C8 -66°; N2-C7-C8-C9 -28°, 4.3

CN(/C=C\CO)Cc1cccs1:

- 1: C1-N2-C3-C4 -7°; C3-C4-C5-O6 -76°; C4-C5-O6-H20 -39°; C1-N2-C7-C8 -62°; N2-C7-C8-C9 119°, 0.0
- 2: C1-N2-C3-C4 -152°; C3-C4-C5-O6 27°; C4-C5-O6-H20 -21°; C1-N2-C7-C8 66°; N2-C7-C8-C9 65°, 1.8
- 3: C1-N2-C3-C4 -90°; C3-C4-C5-O6 -21°; C4-C5-O6-H20 22°; C1-N2-C7-C8 174°; N2-C7-C8-C9 -32°, 3.9
- 4: C1-N2-C3-C4 161°; C3-C4-C5-O6 -109°; C4-C5-O6-H20 64°; C1-N2-C7-C8 -87°; N2-C7-C8-C9 8°, 5.9